Effects of one substituent (calculated, gas phase, 298.15 K, ±0.02 eV):

Bond dissociation enthalpy:

{"substituent": "vinyl", "molecule": "C=CCNC(=O)NC", "product": "[CH2]C=C + CNC([NH])=O", "bond_dissociation_enthalpy_ev": 3.269}
{"substituent": "ethynyl", "molecule": "C#CCNC(=O)NC", "product": "C#C[CH2] + CNC([NH])=O", "bond_dissociation_enthalpy_ev": 3.325}
{"substituent": "phenyl", "molecule": "CNC(=O)NCc1ccccc1", "product": "CNC([NH])=O + [CH2]c1ccccc1", "bond_dissociation_enthalpy_ev": 3.383}
{"substituent": "cyano", "molecule": "CNC(=O)NCC#N", "product": "CNC([NH])=O + [CH2]C#N", "bond_dissociation_enthalpy_ev": 3.474}
{"substituent": "methylthio", "molecule": "CNC(=O)NCSC", "product": "CNC([NH])=O + [CH2]SC", "bond_dissociation_enthalpy_ev": 3.638}
{"substituent": "formyl", "molecule": "CNC(=O)NCC=O", "product": "CNC([NH])=O + [CH2]C=O", "bond_dissociation_enthalpy_ev": 3.647}
{"substituent": "dimethylamino", "molecule": "CNC(=O)NCN(C)C", "product": "CNC([NH])=O + [CH2]N(C)C", "bond_dissociation_enthalpy_ev": 3.666}
{"substituent": "mercapto", "molecule": "CNC(=O)NCS", "product": "CNC([NH])=O + [CH2]S", "bond_dissociation_enthalpy_ev": 3.713}
{"substituent": "acetyl", "molecule": "CNC(=O)NCC(C)=O", "product": "CNC([NH])=O + [CH2]C(C)=O", "bond_dissociation_enthalpy_ev": 3.730}
{"substituent": "carboxy", "molecule": "CNC(=O)NCC(=O)O", "product": "CNC([NH])=O + [CH2]C(=O)O", "bond_dissociation_enthalpy_ev": 3.748}
{"substituent": "methoxycarbonyl", "molecule": "CNC(=O)NCC(=O)OC", "product": "CNC([NH])=O + [CH2]C(=O)OC", "bond_dissociation_enthalpy_ev": 3.759}
{"substituent": "amino", "molecule": "CNC(=O)NCN", "product": "CNC([NH])=O + [CH2]N", "bond_dissociation_enthalpy_ev": 3.774}
{"substituent": "cyclopropyl", "molecule": "CNC(=O)NCC1CC1", "product": "CNC([NH])=O + [CH2]C1CC1", "bond_dissociation_enthalpy_ev": 3.807}
{"substituent": "H", "molecule": "CNC(=O)NC", "product": "[CH3] + CNC([NH])=O", "bond_dissociation_enthalpy_ev": 3.847}
{"substituent": "carbamoyl", "molecule": "CNC(=O)NCC(N)=O", "product": "CNC([NH])=O + [CH2]C(N)=O", "bond_dissociation_enthalpy_ev": 3.858}
{"substituent": "acetamido", "molecule": "CNC(=O)NCNC(C)=O", "product": "CNC([NH])=O + [CH2]NC(C)=O", "bond_dissociation_enthalpy_ev": 3.881}
{"substituent": "methyl", "molecule": "CCNC(=O)NC", "product": "[CH2]C + CNC([NH])=O", "bond_dissociation_enthalpy_ev": 3.896}
{"substituent": "chloro", "molecule": "CNC(=O)NCCl", "product": "CNC([NH])=O + [CH2]Cl", "bond_dissociation_enthalpy_ev": 3.907}
{"substituent": "ethyl", "molecule": "CCCNC(=O)NC", "product": "[CH2]CC + CNC([NH])=O", "bond_dissociation_enthalpy_ev": 3.915}
{"substituent": "isopropyl", "molecule": "CNC(=O)NCC(C)C", "product": "CNC([NH])=O + [CH2]C(C)C", "bond_dissociation_enthalpy_ev": 3.937}
{"substituent": "tert-butyl", "molecule": "CNC(=O)NCC(C)(C)C", "product": "CNC([NH])=O + [CH2]C(C)(C)C", "bond_dissociation_enthalpy_ev": 3.956}
{"substituent": "bromo", "molecule": "CNC(=O)NCBr", "product": "CNC([NH])=O + [CH2]Br", "bond_dissociation_enthalpy_ev": 3.968}
{"substituent": "trifluoromethyl", "molecule": "CNC(=O)NCC(F)(F)F", "product": "CNC([NH])=O + [CH2]C(F)(F)F", "bond_dissociation_enthalpy_ev": 3.971}
{"substituent": "methoxy", "molecule": "CNC(=O)NCOC", "product": "CNC([NH])=O + [CH2]OC", "bond_dissociation_enthalpy_ev": 3.978}
{"substituent": "aminomethyl", "molecule": "CNC(=O)NCCN", "product": "CNC([NH])=O + [CH2]CN", "bond_dissociation_enthalpy_ev": 4.004}
{"substituent": "benzyl", "molecule": "CNC(=O)NCCc1ccccc1", "product": "CNC([NH])=O + [CH2]Cc1ccccc1", "bond_dissociation_enthalpy_ev": 4.007}
{"substituent": "hydroxymethyl", "molecule": "CNC(=O)NCCO", "product": "CNC([NH])=O + [CH2]CO", "bond_dissociation_enthalpy_ev": 4.013}
{"substituent": "nitro", "molecule": "CNC(=O)NC[N+](=O)[O-]", "product": "CNC([NH])=O + [CH2][N+](=O)[O-]", "bond_dissociation_enthalpy_ev": 4.022}
{"substituent": "hydroxy", "molecule": "CNC(=O)NCO", "product": "CNC([NH])=O + [CH2]O", "bond_dissociation_enthalpy_ev": 4.064}
{"substituent": "acetoxy", "molecule": "CNC(=O)NCOC(C)=O", "product": "CNC([NH])=O + [CH2]OC(C)=O", "bond_dissociation_enthalpy_ev": 4.105}
{"substituent": "methylsulfonyl", "molecule": "CNC(=O)NCS(C)(=O)=O", "product": "CNC([NH])=O + [CH2]S(C)(=O)=O", "bond_dissociation_enthalpy_ev": 4.118}
{"substituent": "fluoro", "molecule": "CNC(=O)NCF", "product": "CNC([NH])=O + [CH2]F", "bond_dissociation_enthalpy_ev": 4.187}

{"substituent": "cyclopropyl", "molecule": "O=C(NCO)c1cccc(C2CC2)c1", "product": "O=C(NCO)c1[c]c(C2CC2)ccc1 + [H]", "bond_dissociation_enthalpy_ev": 4.762}
{"substituent": "tert-butyl", "molecule": "CC(C)(C)c1cccc(C(=O)NCO)c1", "product": "CC(C)(C)c1[c]c(C(=O)NCO)ccc1 + [H]", "bond_dissociation_enthalpy_ev": 4.764}
{"substituent": "acetamido", "molecule": "CC(=O)Nc1cccc(C(=O)NCO)c1", "product": "CC(=O)Nc1[c]c(C(=O)NCO)ccc1 + [H]", "bond_dissociation_enthalpy_ev": 4.793}
{"substituent": "isopropyl", "molecule": "CC(C)c1cccc(C(=O)NCO)c1", "product": "CC(C)c1[c]c(C(=O)NCO)ccc1 + [H]", "bond_dissociation_enthalpy_ev": 4.799}
{"substituent": "carbamoyl", "molecule": "NC(=O)c1cccc(C(=O)NCO)c1", "product": "NC(=O)c1[c]c(C(=O)NCO)ccc1 + [H]", "bond_dissociation_enthalpy_ev": 4.799}
{"substituent": "dimethylamino", "molecule": "CN(C)c1cccc(C(=O)NCO)c1", "product": "CN(C)c1[c]c(C(=O)NCO)ccc1 + [H]", "bond_dissociation_enthalpy_ev": 4.802}
{"substituent": "vinyl", "molecule": "C=Cc1cccc(C(=O)NCO)c1", "product": "C=Cc1[c]c(C(=O)NCO)ccc1 + [H]", "bond_dissociation_enthalpy_ev": 4.808}
{"substituent": "phenyl", "molecule": "O=C(NCO)c1cccc(-c2ccccc2)c1", "product": "O=C(NCO)c1[c]c(-c2ccccc2)ccc1 + [H]", "bond_dissociation_enthalpy_ev": 4.820}
{"substituent": "H", "molecule": "O=C(NCO)c1ccccc1", "product": "O=C(NCO)c1[c]cccc1 + [H]", "bond_dissociation_enthalpy_ev": 4.821}
{"substituent": "methyl", "molecule": "Cc1cccc(C(=O)NCO)c1", "product": "Cc1[c]c(C(=O)NCO)ccc1 + [H]", "bond_dissociation_enthalpy_ev": 4.821}
{"substituent": "ethyl", "molecule": "CCc1cccc(C(=O)NCO)c1", "product": "CCc1[c]c(C(=O)NCO)ccc1 + [H]", "bond_dissociation_enthalpy_ev": 4.821}
{"substituent": "acetoxy", "molecule": "CC(=O)Oc1cccc(C(=O)NCO)c1", "product": "CC(=O)Oc1[c]c(C(=O)NCO)ccc1 + [H]", "bond_dissociation_enthalpy_ev": 4.822}
{"substituent": "benzyl", "molecule": "O=C(NCO)c1cccc(Cc2ccccc2)c1", "product": "O=C(NCO)c1[c]c(Cc2ccccc2)ccc1 + [H]", "bond_dissociation_enthalpy_ev": 4.828}
{"substituent": "aminomethyl", "molecule": "NCc1cccc(C(=O)NCO)c1", "product": "NCc1[c]c(C(=O)NCO)ccc1 + [H]", "bond_dissociation_enthalpy_ev": 4.832}
{"substituent": "hydroxymethyl", "molecule": "O=C(NCO)c1cccc(CO)c1", "product": "O=C(NCO)c1[c]c(CO)ccc1 + [H]", "bond_dissociation_enthalpy_ev": 4.850}
{"substituent": "methoxy", "molecule": "COc1cccc(C(=O)NCO)c1", "product": "COc1[c]c(C(=O)NCO)ccc1 + [H]", "bond_dissociation_enthalpy_ev": 4.868}
{"substituent": "methoxycarbonyl", "molecule": "COC(=O)c1cccc(C(=O)NCO)c1", "product": "COC(=O)c1[c]c(C(=O)NCO)ccc1 + [H]", "bond_dissociation_enthalpy_ev": 4.869}
{"substituent": "trifluoromethyl", "molecule": "O=C(NCO)c1cccc(C(F)(F)F)c1", "product": "O=C(NCO)c1[c]c(C(F)(F)F)ccc1 + [H]", "bond_dissociation_enthalpy_ev": 4.871}
{"substituent": "methylthio", "molecule": "CSc1cccc(C(=O)NCO)c1", "product": "CSc1[c]c(C(=O)NCO)ccc1 + [H]", "bond_dissociation_enthalpy_ev": 4.873}
{"substituent": "carboxy", "molecule": "O=C(O)c1cccc(C(=O)NCO)c1", "product": "O=C(O)c1[c]c(C(=O)NCO)ccc1 + [H]", "bond_dissociation_enthalpy_ev": 4.876}
{"substituent": "ethynyl", "molecule": "C#Cc1cccc(C(=O)NCO)c1", "product": "C#Cc1[c]c(C(=O)NCO)ccc1 + [H]", "bond_dissociation_enthalpy_ev": 4.876}
{"substituent": "bromo", "molecule": "O=C(NCO)c1cccc(Br)c1", "product": "O=C(NCO)c1[c]c(Br)ccc1 + [H]", "bond_dissociation_enthalpy_ev": 4.879}
{"substituent": "amino", "molecule": "Nc1cccc(C(=O)NCO)c1", "product": "Nc1[c]c(C(=O)NCO)ccc1 + [H]", "bond_dissociation_enthalpy_ev": 4.882}
{"substituent": "chloro", "molecule": "O=C(NCO)c1cccc(Cl)c1", "product": "O=C(NCO)c1[c]c(Cl)ccc1 + [H]", "bond_dissociation_enthalpy_ev": 4.901}
{"substituent": "cyano", "molecule": "N#Cc1cccc(C(=O)NCO)c1", "product": "N#Cc1[c]c(C(=O)NCO)ccc1 + [H]", "bond_dissociation_enthalpy_ev": 4.901}
{"substituent": "acetyl", "molecule": "CC(=O)c1cccc(C(=O)NCO)c1", "product": "CC(=O)c1[c]c(C(=O)NCO)ccc1 + [H]", "bond_dissociation_enthalpy_ev": 4.903}
{"substituent": "hydroxy", "molecule": "O=C(NCO)c1cccc(O)c1", "product": "O=C(NCO)c1[c]c(O)ccc1 + [H]", "bond_dissociation_enthalpy_ev": 4.905}
{"substituent": "methylsulfonyl", "molecule": "CS(=O)(=O)c1cccc(C(=O)NCO)c1", "product": "CS(=O)(=O)c1[c]c(C(=O)NCO)ccc1 + [H]", "bond_dissociation_enthalpy_ev": 4.907}
{"substituent": "formyl", "molecule": "O=Cc1cccc(C(=O)NCO)c1", "product": "O=Cc1[c]c(C(=O)NCO)ccc1 + [H]", "bond_dissociation_enthalpy_ev": 4.914}
{"substituent": "nitro", "molecule": "O=C(NCO)c1cccc([N+](=O)[O-])c1", "product": "O=C(NCO)c1[c]c([N+](=O)[O-])ccc1 + [H]", "bond_dissociation_enthalpy_ev": 4.941}
{"substituent": "fluoro", "molecule": "O=C(NCO)c1cccc(F)c1", "product": "O=C(NCO)c1[c]c(F)ccc1 + [H]", "bond_dissociation_enthalpy_ev": 4.945}
{"substituent": "mercapto", "molecule": "O=C(NCO)c1cccc(S)c1", "product": "O=C(NCO)c1[c]c(S)ccc1 + [H]", "bond_dissociation_enthalpy_ev": 4.988}

Deprotonation enthalpy:

{"substituent": "nitro", "molecule": "CC(=O)CC#C[N+](=O)[O-]", "product": "CC(=O)[CH-]C#C[N+](=O)[O-]", "deprotonation_enthalpy_ev": 13.884}
{"substituent": "chloromethyl", "molecule": "CC(=O)CC#CCCl", "product": "CC(=O)[CH-]C#CCCl", "deprotonation_enthalpy_ev": 14.932}
{"substituent": "fluoro", "molecule": "CC(=O)CC#CF", "product": "CC(=O)[CH-]C#CF", "deprotonation_enthalpy_ev": 14.953}
{"substituent": "hydroxymethyl", "molecule": "CC(=O)CC#CCO", "product": "CC(=O)[CH-]C#CCO", "deprotonation_enthalpy_ev": 14.958}
{"substituent": "methoxymethyl", "molecule": "COCC#CCC(C)=O", "product": "COCC#C[CH-]C(C)=O", "deprotonation_enthalpy_ev": 15.033}
{"substituent": "propargyl", "molecule": "C#CCC#CCC(C)=O", "product": "C#CCC#C[CH-]C(C)=O", "deprotonation_enthalpy_ev": 15.165}
{"substituent": "methyl", "molecule": "CC#CCC(C)=O", "product": "CC#C[CH-]C(C)=O", "deprotonation_enthalpy_ev": 15.340}